Electron affinities of radicals (calculated, isolated molecules, 298.15 K, from a machine-learned potential, ±2 kJ/mol)

| radical | anion | electron affinity (kJ/mol) |
| --- | --- | --- |
| CCCCCC[CH]C(C)=O | CCCCCC[CH-]C(C)=O | 176 |
| [CH2]C(=O)CCCCCCC | [CH2-]C(=O)CCCCCCC | 186 |